**Calculated heats of reaction (gas phase, 298.15 K, ±0.03 eV)**

reaction: type | heat of reaction (eV) | Gibbs energy of reaction (eV)
- CS(=O)(=O)CC(=O)NCO + methane (C) -> CCS(C)(=O)=O + O=CNCO: exchange of groups with methane | 0.383 | 0.260
- CS(=O)(=O)CC(=O)NCc1ccccc1 + nitric acid (O[N+](=O)[O-]) -> CS(=O)(=O)CC(=O)NCc1cccc([N+](=O)[O-])c1 + water (O): nitration of the aromatic ring with nitric acid | -1.292 | -1.227
- CS(=O)(=O)CNC(=O)CBr + hydrogen chloride (Cl) -> CS(=O)(=O)CNC(=O)CCl + hydrogen bromide (Br): exchange of bromine for chlorine | 0.085 | 0.079
- CS(=O)(=O)CNC(=O)CC(F)(F)F + water (O) -> CS(=O)(=O)CN + O=C(O)CC(F)(F)F: hydrolysis of the C(=O)-N bond | 0.279 | 0.180